Geometry and vibrations, calculated (gas phase, Å, at the energy minimum):

C[C@H]1C[C@](Cl)(C(=O)O)C[C@H]1O, C7H11ClO3:

Harmonic vibrations (cm^-1): 36, 41, 98, 179, 216, 231, 257, 273, 315, 342, 358, 370, 423, 525, 551, 578, 598, 646, 736, 783, 829, 849, 915, 925, 960, 997, 1021, 1041, 1093, 1134, 1156, 1180, 1191, 1227, 1249, 1280, 1293, 1321, 1346, 1358, 1391, 1402, 1407, 1425, 1477, 1498, 1506, 1517, 1810, 3012, 3033, 3046, 3068, 3099, 3106, 3120, 3143, 3159, 3775, 3835
Zero-point energy: 471.0 kJ/mol
Entropy at 298.15 K (vibrations below 60 cm^-1 counted as 60): 435.4 J/(mol K)
Rotational constants (GHz): 1.368, 0.728, 0.644

22
C7H11ClO3
C -0.542 0.781 0.599
C 0.338 -1.371 0.028
H -2.296 -1.846 -0.919
O 0.007 -2.173 1.158
H -2.934 -0.242 -0.581
C -0.795 -0.394 -0.341
O 0.658 2.851 -0.935
C 1.333 1.695 -0.811
H -0.686 -2.786 0.901
O 2.116 1.305 -1.635
Cl 1.666 1.927 1.803
H -1.094 1.685 0.356
C 0.968 0.953 0.471
H 1.804 -0.766 1.466
H 2.374 -0.560 -0.198
H -0.604 -0.064 -1.369
H -0.770 0.487 1.625
H 0.598 -2.014 -0.816
C 1.513 -0.480 0.459
H 0.975 3.263 -1.748
H -2.435 -1.276 0.752
C -2.194 -0.976 -0.267

C[C@H]1C[C@@](Cl)(C(=O)O)C[C@H]1O, C7H11ClO3:

Harmonic vibrations (cm^-1): 45, 80, 141, 209, 223, 250, 254, 267, 313, 376, 383, 426, 440, 544, 553, 634, 638, 670, 763, 768, 817, 859, 901, 930, 962, 990, 1020, 1045, 1090, 1110, 1142, 1182, 1221, 1228, 1266, 1272, 1311, 1329, 1344, 1370, 1396, 1399, 1418, 1466, 1478, 1487, 1502, 1510, 1806, 3020, 3042, 3063, 3076, 3086, 3113, 3130, 3132, 3139, 3696, 3705
Zero-point energy: 472.7 kJ/mol
Entropy at 298.15 K (vibrations below 60 cm^-1 counted as 60): 424.7 J/(mol K)
Rotational constants (GHz): 1.422, 0.783, 0.629

22
C7H11ClO3
H 0.020 -0.551 1.495
C 0.161 1.088 -1.086
H 1.994 0.219 0.257
H -1.180 -1.173 -1.224
C 0.209 1.906 1.302
H -1.700 -0.583 1.098
C -0.711 -0.361 0.707
C 0.766 -0.312 -1.163
H 0.949 -2.611 0.427
O -0.394 2.842 2.025
H -0.561 1.214 -1.890
H 0.908 1.874 -1.161
C -0.332 -1.176 -0.530
C 0.077 -2.602 -0.224
H -0.732 -3.143 0.267
H 0.964 -0.605 -2.194
Cl -2.234 1.841 0.047
H -1.312 2.922 1.731
O 1.995 -0.414 -0.474
O 1.374 1.644 1.463
H 0.333 -3.138 -1.137
C -0.593 1.120 0.266

O=S(=O)(CS)NCS, C2H7NO2S3:

Harmonic vibrations (cm^-1): 55, 77, 105, 162, 235, 252, 281, 317, 336, 371, 461, 473, 538, 586, 699, 724, 746, 800, 815, 904, 994, 1051, 1093, 1157, 1197, 1248, 1264, 1332, 1386, 1429, 1451, 1480, 2706, 2707, 3085, 3098, 3159, 3174, 3566
Zero-point energy: 272.2 kJ/mol
Entropy at 298.15 K (vibrations below 60 cm^-1 counted as 60): 414.1 J/(mol K)
Rotational constants (GHz): 1.848, 0.819, 0.660

15
C2H7NO2S3
C 0.094 0.533 -1.920
H -0.511 1.428 -2.039
S 1.771 1.040 -1.525
S -0.284 -0.953 2.939
H 0.256 1.250 2.309
H -1.698 0.672 0.914
H -0.098 -1.980 2.102
N -0.735 0.527 0.641
H 0.049 -0.061 -2.830
H 2.283 -0.196 -1.530
O 0.211 -1.550 -0.387
S -0.676 -0.461 -0.661
C 0.193 0.324 1.742
H 1.170 0.104 1.330
O -2.022 -0.678 -1.084